# Calculated tautomers (gas phase, 298.15 K, ±1.9 kJ/mol)

| tautomer A | tautomer B | ΔH (A to B) (kJ/mol) | ΔG (A to B) (kJ/mol) | B at equilibrium (%) |
| --- | --- | --- | --- | --- |
| CC(=O)NC(C)CC=CO | CC(=O)NC(C)CCC=O | -27.8 | -31.8 | >99 |
| CC(O)=NC(C)CC=CO | CC(=O)NC(C)CCC=O | -78.9 | -82.7 | >99 |
| C=C(O)NC(C)CCC=O | CC(=O)NC(C)CCC=O | -110.0 | -111.2 | >99 |
| CC(O)=NC(C)CCC=O | CC(=O)NC(C)CCC=O | -52.2 | -59.0 | >99 |
| CC(O)=NC(C)CCCN | CC(=O)NC(C)CCCN | -58.5 | -52.2 | >99 |
| C=C(O)NC(C)CCCN | CC(=O)NC(C)CCCN | -112.7 | -109.9 | >99 |